## Reaction enthalpies from bond strengths, computed (gas phase, 298.15 K, bond dissociation enthalpies in kJ/mol, from a machine-learned potential, ±2 kJ/mol)

ClCc1ccno1 + CCl → Cc1ccno1 + ClCCl; broken C-C in ClCc1ccno1 447.5, C-Cl in CCl 349.7; formed C-C in Cc1ccno1 471.4, C-Cl in ClCCl 329.8; ΔH 797.2 - 801.2 = -4.0 kJ/mol